# Computed tautomeric equilibria (isolated molecules, 298.15 K, machine-learned potential, ±0.016 eV)

tautomer A: tautomer B | ΔH (A to B) (eV) | ΔG (A to B) (eV) | B at equilibrium (%)
- O=c1cc(O)[nH]c(=O)[nH]1: O=C1CC(=O)NC(=O)N1 | -0.406 | -0.417 | >99
- O=C1N=C(O)CC(O)=N1: O=C1CC(=O)NC(=O)N1 | -1.271 | -1.288 | >99
- O=c1cc(O)nc(O)[nH]1: O=C1CC(=O)NC(=O)N1 | -0.666 | -0.692 | >99
- O=C1CC(O)=NC(=O)N1: O=C1CC(=O)NC(=O)N1 | -0.587 | -0.578 | >99
- C#CC1=C(O)C1: C#CC1CC1=O | -0.768 | -0.756 | >99
- C#CC1C=C1O: C#CC1CC1=O | -0.878 | -0.867 | >99
- C#CCC1C=C1O: C#CCC1CC1=O | -0.915 | -0.912 | >99
- C#CCC1=C(O)C1: C#CCC1CC1=O | -0.947 | -0.925 | >99